Calculated acidities of N#CC(O)(Cc1ccc(F)cc1)c1cccs1 (gas phase, 298.15 K, ±0.03 eV)

ion formed	atom	deprotonation enthalpy (eV)
N#CC([O-])(Cc1ccc(F)cc1)c1cccs1	O	14.839